Tautomers, calculated (isolated molecules, 298.15 K, ±1.5 kJ/mol)

tautomer A: tautomer B, ΔH (A to B) (kJ/mol), ΔG (A to B) (kJ/mol)
COC(O)=C[N+](=O)[O-]: COC(=O)C[N+](=O)[O-], -41.8, -47.3
COC(=O)C=[N+]([O-])O: COC(=O)C[N+](=O)[O-], -21.4, -27.0
COC(O)=C=[N+]([O-])O: COC(=O)C[N+](=O)[O-], -243.2, -244.4
OC=C1CCCC(COC2CCNCC2)C1: O=CC1CCCC(COC2CCNCC2)C1, -50.2, -49.0
CC1=C(O)OC(S)C1: CC1CC(S)OC1=O, -97.9, -95.5